## Torsional energies, computed (isolated molecules, the rest relaxed at each angle, atoms numbered as in the SMILES, hydrogens last, ±0.1 kcal/mol)

### CC(C)(C)C1=CC(=O)OC1=O

C1-C2-C5-C6 angle (degrees): torsional energy (kcal/mol)
-120: 0.0
-60: 3.5
0: 0.0
60: 3.5
120: 0.0
180: 3.5

### C[C@@H](Cl)P(C)C

C1-C2-P4-C5 angle (degrees): torsional energy (kcal/mol)
-120: 4.2
-60: 0.4
0: 6.2
60: 2.4
120: 5.3
180: 1.1

### [SiH3]C/C=C/CCl

Si1-C2-C3-C4 angle (degrees): torsional energy (kcal/mol)
-120: 0.2
-60: 1.4
0: 1.5
60: 1.4
120: 0.2
180: 3.3